## Tautomeric equilibria, calculated (isolated molecules, 298.15 K, ±0.3 kcal/mol)

tautomer A	tautomer B	ΔH (A to B) (kcal/mol)	ΔG (A to B) (kcal/mol)	B at equilibrium (%)
S=CC=CNCCl	SC=CC=NCCl	4.3	4.4	<1
S=CCC=NCCl	SC=CC=NCCl	-9.4	-8.4	>99